# Calculated vibrations (gas phase, harmonic)

## C#C/C=C\C=N\C=O, C6H5NO

Frequencies (harmonic, cm-1): 62, 88, 152, 184, 201, 307, 350, 473, 515, 602, 649, 662, 756, 796, 936, 980, 998, 1054, 1094, 1163, 1241, 1350, 1413, 1433, 1616, 1662, 1796, 2156, 2905, 3040, 3184, 3214, 3458
Zero-point energy: 57.9 kcal/mol
Entropy at 298.15 K (vibrations below 60 cm^-1 counted as 60): 376.8 J/(mol K)
Rotational constants (GHz): 5.840, 0.864, 0.752

## C#C/C=C/C=N/CC, C7H9N

Frequencies (harmonic, cm-1): 56, 84, 104, 188, 207, 242, 275, 377, 429, 466, 511, 604, 630, 656, 816, 847, 910, 974, 994, 1021, 1076, 1129, 1154, 1204, 1261, 1296, 1319, 1368, 1398, 1414, 1497, 1498, 1518, 1649, 1691, 2158, 2981, 3004, 3046, 3068, 3125, 3134, 3159, 3199, 3463
Zero-point energy: 87.5 kcal/mol
Entropy at 298.15 K (vibrations below 60 cm^-1 counted as 60): 391.3 J/(mol K)
Rotational constants (GHz): 13.095, 0.617, 0.611

## C#C/C=C\C=N/CC, C7H9N

Frequencies (harmonic, cm-1): 38, 56, 118, 215, 231, 283, 298, 345, 443, 571, 600, 638, 654, 703, 778, 821, 872, 936, 957, 988, 1044, 1114, 1129, 1184, 1239, 1294, 1365, 1385, 1409, 1442, 1497, 1508, 1540, 1619, 1674, 2155, 3026, 3042, 3086, 3121, 3126, 3131, 3177, 3211, 3462
Zero-point energy: 88.0 kcal/mol
Entropy at 298.15 K (vibrations below 60 cm^-1 counted as 60): 388.4 J/(mol K)
Rotational constants (GHz): 6.131, 0.882, 0.824

## C#C/C=C\C=N\CC, C7H9N

Frequencies (harmonic, cm-1): 45, 96, 122, 173, 202, 259, 294, 369, 457, 491, 547, 628, 653, 696, 783, 817, 918, 932, 981, 994, 1073, 1127, 1136, 1185, 1238, 1295, 1350, 1382, 1412, 1435, 1497, 1499, 1517, 1631, 1687, 2154, 2985, 3039, 3046, 3068, 3125, 3134, 3182, 3205, 3462
Zero-point energy: 87.7 kcal/mol
Entropy at 298.15 K (vibrations below 60 cm^-1 counted as 60): 389.5 J/(mol K)
Rotational constants (GHz): 4.925, 0.846, 0.756

## C#C/C=C/C=N/CC#N, C7H6N2

Frequencies (harmonic, cm-1): 40, 77, 102, 152, 219, 242, 300, 354, 390, 433, 466, 575, 621, 643, 660, 849, 928, 979, 989, 1012, 1027, 1071, 1193, 1255, 1263, 1320, 1360, 1404, 1482, 1650, 1695, 2160, 2304, 3009, 3020, 3091, 3161, 3205, 3461
Zero-point energy: 68.8 kcal/mol
Entropy at 298.15 K (vibrations below 60 cm^-1 counted as 60): 400.5 J/(mol K)
Rotational constants (GHz): 8.602, 0.490, 0.478

## C#C/C=C/C=N\CC#N, C7H6N2

Frequencies (harmonic, cm-1): 41, 102, 111, 125, 187, 248, 340, 346, 368, 480, 509, 579, 648, 658, 679, 841, 909, 964, 986, 993, 1015, 1039, 1157, 1251, 1285, 1332, 1355, 1408, 1500, 1639, 1681, 2160, 2295, 3046, 3116, 3121, 3160, 3202, 3462
Zero-point energy: 69.1 kcal/mol
Entropy at 298.15 K (vibrations below 60 cm^-1 counted as 60): 399.0 J/(mol K)
Rotational constants (GHz): 2.976, 0.828, 0.684